Geometry and vibrations (computed, isolated molecules, Å, at the energy minimum)

C#C[C@@]1(CO)C[C@@](SC)(S[C@@H]2C[C@H](C)[C@H](C(F)F)C[C@H]2Br)S1, C15H21BrF2OS3

Harmonic vibrations (cm^-1): 15, 24, 32, 54, 59, 68, 82, 88, 102, 112, 132, 145, 149, 162, 180, 196, 210, 212, 226, 251, 253, 273, 279, 281, 304, 333, 347, 352, 379, 412, 421, 436, 446, 455, 469, 489, 524, 529, 575, 616, 630, 653, 660, 714, 725, 738, 745, 778, 795, 844, 875, 880, 911, 931, 944, 979, 980, 983, 1019, 1037, 1041, 1042, 1060, 1079, 1098, 1116, 1119, 1136, 1140, 1156, 1166, 1178, 1200, 1228, 1236, 1243, 1245, 1276, 1299, 1300, 1318, 1342, 1355, 1358, 1371, 1372, 1379, 1384, 1396, 1420, 1424, 1427, 1444, 1463, 1466, 1483, 1486, 1493, 1504, 1505, 1513, 2169, 3002, 3020, 3038, 3039, 3042, 3042, 3048, 3049, 3072, 3076, 3091, 3092, 3107, 3116, 3117, 3130, 3134, 3139, 3144, 3461, 3762
Zero-point energy: 212.5 kcal/mol
Entropy at 298.15 K (vibrations below 60 cm^-1 counted as 60): 708.2 J/(mol K)
Rotational constants (GHz): 0.254, 0.118, 0.099

43
C15H21BrF2OS3
H 4.6238 1.0286 -0.7249
C 0.0711 0.3593 -2.6879
H -1.8330 -0.4001 5.1576
H -3.8139 3.2834 3.7349
C -3.3729 2.3351 3.5517
H 1.2624 0.1003 0.5211
C 1.1989 0.5496 -0.4718
C -1.3716 -0.8016 1.0651
O -1.9543 -2.2185 4.1580
H 3.4132 2.1571 -0.1236
H -1.0754 -2.1938 3.7626
H -2.7243 -3.1956 0.0475
C 2.5361 2.3710 -2.8537
H 2.8103 -0.6431 -1.1706
S -0.6192 -2.4387 0.9416
C -1.6884 -3.2108 -0.2856
H -3.4659 -0.1404 1.2449
C 1.4268 0.1821 -3.3564
H 0.3045 -1.2363 -1.2834
C 2.5745 0.4265 -1.1299
H -3.4335 -0.9475 4.6396
C -2.2711 -0.0384 3.0903
H 0.9276 1.5960 -0.3331
H -3.1414 -1.7300 1.9886
H -1.3569 -4.2436 -0.3679
F 1.5587 3.0017 -2.1414
H 1.3721 0.5397 -4.3855
C 3.6365 1.1022 -0.2707
H 3.5029 0.5556 -3.0599
C -2.8628 1.2659 3.3272
C -2.7389 -0.7389 1.7907
F 3.7127 2.9509 -2.4964
S -1.5313 0.0703 -0.5028
H -1.6037 -2.7152 -1.2504
C -2.3829 -0.8970 4.3527
H 1.6422 -0.8869 -3.4038
C 0.1000 -0.1623 -1.2598
H -0.2589 1.3955 -2.7144
Br -1.2465 -0.6077 -3.7657
S -0.5324 0.0715 2.4633
H 2.3672 2.6012 -3.9067
C 2.5644 0.8776 -2.5993
H 3.6735 0.6253 0.7084

C#C[C@@]1(CO)C[C@](SC)(S[C@@H]2C[C@@H](C)[C@H](C(F)F)C[C@@H]2Br)S1, C15H21BrF2OS3

Harmonic vibrations (cm^-1): 20, 30, 36, 51, 68, 70, 85, 94, 111, 113, 129, 133, 144, 154, 160, 194, 202, 206, 230, 245, 245, 262, 274, 289, 308, 312, 345, 374, 402, 414, 449, 455, 461, 474, 490, 510, 527, 550, 570, 587, 629, 652, 660, 706, 725, 735, 748, 786, 798, 803, 883, 893, 911, 925, 948, 972, 975, 979, 994, 1027, 1035, 1049, 1072, 1082, 1098, 1101, 1117, 1135, 1149, 1165, 1168, 1183, 1214, 1220, 1234, 1236, 1244, 1260, 1299, 1302, 1315, 1319, 1343, 1349, 1366, 1374, 1375, 1388, 1400, 1413, 1417, 1418, 1429, 1462, 1465, 1483, 1495, 1502, 1504, 1507, 1516, 2168, 3004, 3009, 3018, 3029, 3038, 3040, 3053, 3056, 3074, 3078, 3089, 3094, 3104, 3107, 3120, 3123, 3128, 3142, 3144, 3461, 3737
Zero-point energy: 212.3 kcal/mol
Entropy at 298.15 K (vibrations below 60 cm^-1 counted as 60): 706.4 J/(mol K)
Rotational constants (GHz): 0.296, 0.126, 0.101

43
C15H21BrF2OS3
H 0.4873 5.0576 1.4594
C -1.1348 -4.9405 -1.5342
H 1.7653 -0.5859 -0.2396
C 0.3080 4.5488 0.5145
C 1.6088 1.3536 -1.1539
H -0.5109 -1.3497 -3.0734
S -0.5601 -0.1649 -0.3698
H -1.0736 -1.7861 3.6065
C -1.7056 -2.6497 -0.6177
C 1.4160 0.9324 1.2658
S 0.6671 -2.8693 -1.1956
H -0.4071 2.0370 1.3729
C -1.2383 -1.5278 2.5625
H -2.3433 -3.4708 -3.3645
C 1.0517 3.2402 0.3760
H 2.4911 1.1144 1.3821
H -2.2355 -1.8524 2.2705
H 0.2882 3.6224 3.1282
H -1.1501 -0.4517 2.4278
H 1.1725 3.3587 -1.7827
F -1.0340 4.3489 0.4010
C 0.9266 2.7759 2.8799
C 1.1746 0.3244 -0.1176
C 0.8390 2.6533 -1.0247
H 1.9671 3.0885 2.9889
C -1.3405 -3.1064 -3.1387
H -2.1898 -3.2611 0.1389
H 0.7353 1.9978 3.6186
C -0.4457 -1.9420 -0.0624
H 2.6754 1.5345 -1.0213
C -1.0009 -3.5051 -1.6991
F 0.6661 5.4040 -0.4819
O -1.3645 -1.7190 -3.3328
H 2.1134 3.4869 0.4976
H -0.2238 2.4677 -1.1953
S 0.0218 -2.4030 1.6205
C -1.2698 -6.1345 -1.4329
H -1.3771 -7.1855 -1.3279
C 0.6624 2.2435 1.4760
H 1.1327 0.2064 2.0276
Br 1.4890 0.6712 -2.9778
H -0.6361 -3.6074 -3.8097
H -2.4175 -1.9552 -1.0613

C#C[C@@]1(CO)CCS[C@@H](S(N)(=O)=O)C1, C8H13NO3S2

Harmonic vibrations (cm^-1): 52, 62, 89, 96, 120, 156, 177, 219, 241, 256, 282, 303, 331, 345, 361, 386, 417, 459, 481, 498, 518, 538, 561, 592, 616, 653, 663, 691, 720, 744, 818, 848, 884, 893, 970, 976, 1008, 1051, 1080, 1091, 1111, 1120, 1136, 1195, 1214, 1225, 1236, 1253, 1281, 1315, 1331, 1369, 1376, 1396, 1416, 1420, 1475, 1490, 1502, 1520, 1588, 2163, 3023, 3043, 3069, 3074, 3083, 3094, 3119, 3128, 3132, 3458, 3537, 3660, 3803
Zero-point energy: 133.8 kcal/mol
Entropy at 298.15 K (vibrations below 60 cm^-1 counted as 60): 504.3 J/(mol K)
Rotational constants (GHz): 0.902, 0.395, 0.358

27
C8H13NO3S2
C -2.0278 0.2017 0.7741
N 3.1553 -2.0687 1.2968
H 0.8353 -0.6997 -2.1374
C -1.2189 -0.1996 -1.5885
C -1.7621 3.2168 -0.8555
O -1.9015 0.9298 1.9750
H -3.0476 0.2515 0.3812
H -1.2841 0.4356 -2.4721
H -2.0358 4.2204 -1.0697
H -0.3456 -1.9484 -2.5137
C 0.3883 0.7018 0.1826
H -2.1598 -0.7486 -1.5164
H 0.4855 1.4265 0.9879
H -1.8072 -0.8364 1.0132
H 2.8963 -2.8252 0.6801
C -0.0735 -1.1853 -1.7868
H 0.5326 -0.8037 1.7387
H -2.1187 1.8474 1.7859
O 3.1273 -0.4695 -0.5677
S 0.3109 -2.0743 -0.2641
S 2.6651 -0.6059 0.7749
H 1.0389 1.0260 -0.6298
C -1.4364 2.0753 -0.6394
H 2.9618 -2.2362 2.2726
C 0.8668 -0.6530 0.7117
C -1.0649 0.6908 -0.3245
O 3.0199 0.3308 1.7909

C#C[C@@]1(COC(C)C)C[C@@H]1C[C@@H]1CCCC[C@@H](F)CC1, C18H29FO

Harmonic vibrations (cm^-1): 14, 20, 28, 39, 62, 83, 100, 114, 124, 156, 166, 174, 202, 209, 228, 252, 254, 280, 289, 305, 321, 343, 379, 390, 404, 414, 433, 435, 455, 500, 502, 522, 551, 566, 582, 612, 663, 744, 773, 786, 814, 835, 854, 864, 871, 882, 894, 931, 935, 944, 952, 958, 967, 989, 1000, 1031, 1037, 1048, 1054, 1062, 1088, 1106, 1118, 1128, 1133, 1147, 1153, 1162, 1170, 1176, 1181, 1211, 1224, 1232, 1248, 1264, 1286, 1293, 1308, 1315, 1321, 1331, 1348, 1350, 1358, 1362, 1370, 1372, 1396, 1397, 1406, 1408, 1409, 1419, 1420, 1423, 1435, 1440, 1484, 1487, 1488, 1491, 1492, 1492, 1496, 1498, 1502, 1512, 1513, 1514, 1523, 2172, 2980, 2997, 3003, 3019, 3024, 3025, 3026, 3034, 3036, 3038, 3042, 3043, 3044, 3057, 3061, 3064, 3066, 3073, 3078, 3084, 3107, 3118, 3124, 3127, 3130, 3136, 3148, 3234, 3464
Zero-point energy: 275.0 kcal/mol
Entropy at 298.15 K (vibrations below 60 cm^-1 counted as 60): 637.2 J/(mol K)
Rotational constants (GHz): 0.556, 0.139, 0.122

49
C18H29FO
C -3.9436 2.2245 -1.1792
H 5.3849 -2.0819 0.3134
C -4.5071 0.8317 0.9026
H 0.2183 -1.9027 2.9582
H 5.1475 -0.1039 -2.8789
H 3.8672 -1.8992 -1.6868
H 3.4382 0.3171 -2.6778
H -0.9069 0.8125 -2.1592
H -2.3995 -0.0694 -2.0097
C 2.5899 -0.6734 2.6872
C 1.7877 -1.1346 1.5805
C -2.5502 2.0782 -1.7626
C -4.0426 2.1783 0.3394
H -2.1889 -0.6644 1.5994
H 0.0698 -1.0222 -0.6854
C -1.4386 0.3994 -0.1185
H 5.8605 -0.3994 0.0718
H -4.0975 -0.4575 -0.7704
H -4.3968 -1.2856 0.7257
C 4.2110 -0.9996 -1.1601
H -4.6315 1.5035 -1.6281
C -3.8807 -0.4225 0.2994
C -2.3861 -0.6208 0.5255
H 0.6630 0.6207 -0.5326
H -5.5872 0.7610 0.7535
C 4.3722 0.1321 -2.1510
H 1.9051 -2.1978 -0.2792
H -2.1209 -1.6075 0.1301
H -4.7709 2.9370 0.6263
H -1.9404 2.8807 -1.3379
H -3.0928 2.4847 0.7762
H 3.8513 0.0379 4.4326
F -4.3974 3.4854 -1.5995
H -4.3477 0.8304 1.9833
H -2.6342 2.2796 -2.8319
C 0.0032 -0.1180 -0.0723
C 5.5105 -1.2993 -0.4327
H -1.4567 1.3203 0.4700
C -1.8224 0.7470 -1.5675
C 0.4574 -1.7795 1.9132
C 3.2603 -0.2979 3.6175
H 3.3077 -2.3928 0.7815
O 3.1995 -0.5939 -0.2432
C 0.4854 -0.4004 1.3277
H 4.6572 1.0413 -1.6226
H 0.3073 0.4041 2.0312
H 6.2743 -1.6260 -1.1381
H 0.1398 -2.5852 1.2654
C 2.5711 -1.6715 0.4138